Conformers (computed, gas phase, atoms numbered as in the SMILES, hydrogens last, ±0.4 kJ/mol):

COC(=O)[C@H]1C[C@@H]1CCO

| conformer | shape | ΔE (kJ/mol) |
| --- | --- | --- |
| 1 | C1-O2-C3-O4 0°; O2-C3-C5-C6 147°; C6-C7-C8-C9 87°; C7-C8-C9-O10 -64°; C8-C9-O10-H22 59° | 0.00 |
| 2 | C1-O2-C3-O4 0°; O2-C3-C5-C6 145°; C6-C7-C8-C9 -148°; C7-C8-C9-O10 -62°; C8-C9-O10-H22 69° | 1.49 |
| 3 | C1-O2-C3-O4 0°; O2-C3-C5-C6 153°; C6-C7-C8-C9 -150°; C7-C8-C9-O10 -63°; C8-C9-O10-H22 176° | 1.61 |
| 4 | C1-O2-C3-O4 0°; O2-C3-C5-C6 148°; C6-C7-C8-C9 -151°; C7-C8-C9-O10 -180°; C8-C9-O10-H22 -180° | 1.95 |
| 5 | C1-O2-C3-O4 0°; O2-C3-C5-C6 151°; C6-C7-C8-C9 88°; C7-C8-C9-O10 62°; C8-C9-O10-H22 65° | 3.78 |

CCc1ccc(C2CC2)c(C(C)=O)c1

| conformer | shape | ΔE (kJ/mol) |
| --- | --- | --- |
| 1 | C1-C2-C3-C4 -90°; C5-C6-C7-C8 34°; C6-C10-C11-C12 157° | 0.00 |
| 2 | C1-C2-C3-C4 -85°; C5-C6-C7-C8 42°; C6-C10-C11-C12 -39° | 2.74 |
| 3 | C1-C2-C3-C4 88°; C5-C6-C7-C8 112°; C6-C10-C11-C12 -40° | 2.77 |
| 4 | C1-C2-C3-C4 151°; C5-C6-C7-C8 -105°; C6-C10-C11-C12 -154° | 3.29 |
| 5 | C1-C2-C3-C4 -2°; C5-C6-C7-C8 -112°; C6-C10-C11-C12 39° | 6.12 |